Computed acidities (gas phase, 298.15 K, ±2 kJ/mol)

NC1CC(Cl)C(=O)O1

ion formed: atom | deprotonation enthalpy (kJ/mol)
NC1C[C-](Cl)C(=O)O1: C | 1498

C#CCOCC1CC1

[C-]#CCOCC1CC1: C | 1559

C=CCNC(=O)OCC(=O)OC

C=CC[N-]C(=O)OCC(=O)OC: N | 1479
C=CCNC(=O)O[CH-]C(=O)OC: C | 1538

CSc1ccc(O)nc1

CSc1ccc([O-])nc1: O | 1429

COC(=O)c1cccc2cc(Br)[nH]c12

COC(=O)c1cccc2cc(Br)[n-]c12: N | 1428